Distorted molecules: calculated positions (Å) and forces (kcal/mol/Å, ±0.2); atoms in the order of the SMILES, hydrogens last

## COCOC(=S)CC1CC1

Energy above the relaxed shape: 35.5 kcal/mol

atom x y z Fx Fy Fz
C1 -0.767 -2.239 2.364 147.6 -107.6 -30.9
O2 -1.880 -1.768 1.929 -120.4 45.7 -18.5
C3 -1.981 -1.370 0.604 -50.6 -40.8 10.5
O4 -1.293 -0.206 0.492 32.1 43.2 10.0
C5 -1.192 0.385 -0.668 18.4 -12.6 -60.5
S6 -1.843 -0.243 -2.089 7.8 16.7 29.5
C7 -0.224 1.573 -0.662 -68.0 11.6 64.8
C8 1.191 1.244 -0.348 -23.0 -1.0 -79.3
C9 2.186 2.074 -1.013 66.1 55.2 10.4
C10 1.995 0.757 -1.599 -0.3 -40.7 21.7
H11 0.113 -1.595 2.232 -4.4 7.6 4.8
H12 -0.438 -3.206 1.635 -13.1 43.1 40.5
H13 -0.717 -2.654 3.379 -19.3 10.3 -5.7
H14 -1.639 -2.134 -0.104 9.0 1.4 3.9
H15 -3.060 -1.191 0.388 17.1 -3.6 6.5
H16 -0.694 2.220 0.215 24.5 -17.0 -38.7
H17 -0.387 2.082 -1.596 6.7 6.2 -5.8
H18 1.386 0.807 0.554 12.5 -21.7 48.1
H19 3.165 2.140 -0.455 -27.8 11.1 -16.0
H20 1.889 2.992 -1.598 8.2 -26.8 20.1
H21 2.708 -0.082 -1.448 -9.7 23.8 -1.9
H22 1.465 0.709 -2.513 -13.5 -4.3 -13.6

## CP(C)C=C=CB(O)O

Energy above the relaxed shape: 206.6 kcal/mol

atom x y z Fx Fy Fz
C1 1.483 -0.943 0.893 37.8 40.9 144.6
P2 0.335 -2.106 0.329 -53.2 -75.8 28.8
C3 -1.142 -1.962 1.572 185.8 -398.8 -26.9
C4 -0.508 -1.263 -0.931 29.9 51.9 -31.3
C5 -0.008 -0.203 -1.521 38.1 138.6 2.0
C6 0.515 1.148 -1.757 -249.8 -121.4 251.8
B7 -0.059 2.380 -1.003 261.9 66.9 -233.5
O8 0.261 3.739 -1.375 103.8 -155.4 -80.1
O9 -0.997 2.337 -0.350 -366.3 -113.5 299.9
H10 2.131 -1.259 1.910 -41.6 -7.3 -58.1
H11 1.219 0.056 1.379 -4.1 -17.7 -38.1
H12 2.250 -0.929 0.202 34.2 17.8 -37.7
H13 -0.474 -2.610 2.602 -53.2 43.5 -63.0
H14 -1.999 -2.417 1.464 -96.8 -53.8 -24.0
H15 -1.099 -1.158 1.788 2.0 416.0 116.5
H16 -1.361 -1.623 -1.381 -44.5 -30.7 -14.6
H17 1.102 1.123 -2.389 237.9 5.1 -252.1
H18 -0.121 4.428 -1.013 -73.9 106.6 71.2
H19 -1.442 1.417 0.105 51.8 87.2 -55.7